# Bonds broken and formed (computed, isolated molecules, 298.15 K, bond dissociation enthalpies in kcal/mol, ±0.5 kcal/mol)

O=[N+]([O-])CNCS + N → NNCS + C[N+](=O)[O-]; broken N-C in O=[N+]([O-])CNCS 86.7, N-H in N 107.2; formed N-N in NNCS 66.2, C-H in C[N+](=O)[O-] 101.0; ΔH 193.9 - 167.2 = 26.7 kcal/mol

C#CCCCN=[N+]=[N-] + OO → C#CO + [N-]=[N+]=NCCCO; broken C-C in C#CCCCN=[N+]=[N-] 126.0, O-O in OO 50.1; formed C-O in C#CO 122.4, C-O in [N-]=[N+]=NCCCO 95.1; ΔH 176.1 - 217.5 = -41.4 kcal/mol

O=CCCC(F)Cl + OO → OCCC(F)Cl + O=CO; broken C-C in O=CCCC(F)Cl 84.3, O-O in OO 50.1; formed C-O in OCCC(F)Cl 94.8, C-O in O=CO 109.2; ΔH 134.4 - 204.0 = -69.6 kcal/mol

O=C(O)C1CCC1=O + ClCl → O=C(O)C1(Cl)CCC1=O + Cl; broken C-H in O=C(O)C1CCC1=O 91.5, Cl-Cl in ClCl 57.8; formed C-Cl in O=C(O)C1(Cl)CCC1=O 71.4, H-Cl in Cl 103.0; ΔH 149.3 - 174.4 = -25.1 kcal/mol

O=CNC(=O)O + [H][H] → O=CO + NC=O; broken C-N in O=CNC(=O)O 107.2, H-H in [H][H] 104.1; formed C-H in O=CO 98.4, N-H in NC=O 113.4; ΔH 211.3 - 211.8 = -0.5 kcal/mol

O=C(O)c1cocc1F + BrBr → Fc1cocc1Br + O=C(O)Br; broken C-C in O=C(O)c1cocc1F 113.0, Br-Br in BrBr 46.0; formed C-Br in Fc1cocc1Br 86.4, C-Br in O=C(O)Br 68.8; ΔH 159.0 - 155.2 = 3.8 kcal/mol

C#CC=CC=O + Br → O=CBr + C#CC=C; broken C-C in C#CC=CC=O 98.8, Br-H in Br 87.2; formed C-Br in O=CBr 67.7, C-H in C#CC=C 113.0; ΔH 186.0 - 180.7 = 5.3 kcal/mol